Reaction thermochemistry, computed (isolated molecules, 298.15 K, ±3 kJ/mol)

reaction	heat of reaction (kJ/mol)	ΔG (kJ/mol)
CP(C)NC(=O)NCO + ClCl = CP(CCl)NC(=O)NCO + Cl	-105	-102
CP(C)NC(=O)NCO + O = CP(C)NC(=O)O + NCO	22	16
CP(C)NC(=O)NCO = CP(C)NC(=O)NC=O + [H][H]	30	-4
CP(C)NC(=O)NCO + ClCl = CP(C)NC(=O)NC(O)Cl + Cl	-136	-131
CP(C)NC(=O)NN + ClCl = CP(CCl)NC(=O)NN + Cl	-110	-110
CP(C)NC(=O)NN + O = CP(C)NC(=O)O + NN	24	20
CS(=O)(=O)NC(N)=O + O = CS(N)(=O)=O + NC(=O)O	-4	-12
CS(=O)(=O)NC(N)=O + O = CS(=O)(=O)NC(=O)O + N	19	18
CS(=O)(=O)NC(N)=O + ClCl = NC(=O)NS(=O)(=O)CCl + Cl	-93	-90